# Deprotonation enthalpy by substituent, calculated (isolated molecules, 298.15 K, machine-learned potential, ±0.03 eV)

| substituent | molecule | product | deprotonation enthalpy (eV) |
| --- | --- | --- | --- |
| nitro | CC(=O)c1ccc2nc([N+](=O)[O-])[nH]c2c1 | CC(=O)c1ccc2nc([N+](=O)[O-])[n-]c2c1 | 13.774 |
| methylsulfonyl | CC(=O)c1ccc2nc(S(C)(=O)=O)[nH]c2c1 | CC(=O)c1ccc2nc(S(C)(=O)=O)[n-]c2c1 | 13.912 |
| mercapto | CC(=O)c1ccc2nc(S)[nH]c2c1 | CC(=O)c1ccc2nc(S)[n-]c2c1 | 14.184 |
| formyl | CC(=O)c1ccc2nc(C=O)[nH]c2c1 | CC(=O)c1ccc2nc(C=O)[n-]c2c1 | 14.187 |
| carbamoyl | CC(=O)c1ccc2nc(C(N)=O)[nH]c2c1 | CC(=O)c1ccc2nc(C(N)=O)[n-]c2c1 | 14.325 |
| hydroxy | CC(=O)c1ccc2nc(O)[nH]c2c1 | CC(=O)c1ccc2nc(O)[n-]c2c1 | 14.341 |
| dimethylamino | CC(=O)c1ccc2nc(N(C)C)[nH]c2c1 | CC(=O)c1ccc2nc(N(C)C)[n-]c2c1 | 14.407 |
| amino | CC(=O)c1ccc2nc(N)[nH]c2c1 | CC(=O)c1ccc2nc(N)[n-]c2c1 | 14.408 |
| aminomethyl | CC(=O)c1ccc2nc(CN)[nH]c2c1 | CC(=O)c1ccc2nc(CN)[n-]c2c1 | 14.422 |
| methoxy | COc1nc2ccc(C(C)=O)cc2[nH]1 | COc1nc2ccc(C(C)=O)cc2[n-]1 | 14.424 |
| cyclopropyl | CC(=O)c1ccc2nc(C3CC3)[nH]c2c1 | CC(=O)c1ccc2nc(C3CC3)[n-]c2c1 | 14.440 |
| methyl | CC(=O)c1ccc2nc(C)[nH]c2c1 | CC(=O)c1ccc2nc(C)[n-]c2c1 | 14.484 |